Distorted molecules, calculated forces (eV/Å, ±0.009) and positions (Å). Atoms in the order of the SMILES, hydrogens last

O=C(Cc1ccc(F)cc1)[C@H](O)CCl

Energy above the relaxed shape: 1.916 eV

atom,Fx (eV/Å),Fy (eV/Å),Fz (eV/Å),x (Å),y (Å),z (Å)
O1,-0.158,-0.028,-0.224,0.425,-1.476,-2.613
C2,-1.900,0.096,-1.094,0.335,-0.590,-1.798
C3,2.317,1.525,1.451,1.305,-0.360,-0.780
C4,0.517,5.378,2.913,0.749,-0.449,0.585
C5,-2.173,-5.855,-0.696,0.165,-1.518,1.102
C6,0.316,2.894,1.118,-0.453,-1.675,2.342
C7,-1.506,-8.175,-3.004,-0.426,-0.487,3.230
F8,-1.250,0.132,2.837,-0.914,-0.627,4.398
C9,3.232,6.201,-1.792,0.188,0.547,2.821
C10,1.287,-1.145,-2.551,0.756,0.671,1.543
C11,0.820,-3.793,-2.435,-0.920,0.351,-1.772
O12,-1.137,1.373,0.748,-1.665,-0.008,-2.929
C13,-1.011,1.903,-4.126,-0.556,1.741,-1.757
Cl14,-1.067,-0.606,1.314,0.657,2.240,-3.142
H15,0.768,-1.133,-0.309,2.114,-1.034,-0.862
H16,-0.623,-0.274,0.203,1.811,0.616,-0.956
H17,-0.011,1.139,1.160,0.124,-2.431,0.405
H18,0.102,-0.107,-0.094,-0.956,-2.572,2.662
H19,0.047,0.219,-0.025,0.287,1.374,3.510
H20,-0.957,-0.432,0.795,1.390,1.528,1.206
H21,-0.491,-0.101,0.239,-1.437,0.131,-0.847
H22,0.723,-0.153,0.557,-1.342,-0.778,-3.402
H23,0.415,-0.127,-0.044,-1.445,2.361,-1.936
H24,1.740,1.067,3.060,-0.119,2.006,-0.897

CP(C)/C=C\[C@H](C=O)[C@@H]1CO1

Energy above the relaxed shape: 3.306 eV

atom,Fx (eV/Å),Fy (eV/Å),Fz (eV/Å),x (Å),y (Å),z (Å)
C1,-0.948,3.022,-3.073,-2.388,-0.900,-1.921
P2,-0.635,-3.068,0.933,-1.535,-0.152,-0.492
C3,4.497,-1.123,0.668,-2.287,-1.456,0.753
C4,0.626,-0.069,-0.688,0.024,-1.113,-0.668
C5,4.657,-4.523,-0.450,1.169,-0.411,-0.547
C6,-5.053,-0.306,-1.780,1.570,0.955,-0.186
C7,-1.338,-1.754,0.899,2.682,1.549,-0.914
O8,1.657,-1.075,-2.274,3.306,1.065,-1.780
C9,4.380,-1.110,4.129,1.623,1.089,1.240
C10,-1.255,1.357,-1.920,0.611,1.440,2.205
O11,0.202,-1.445,-0.012,1.600,2.443,1.816
H12,-1.880,-0.937,2.427,-1.835,-0.455,-2.936
H13,0.919,-2.248,0.255,-2.383,-1.928,-2.042
H14,1.918,0.754,-0.135,-3.544,-0.766,-1.924
H15,-0.062,1.780,-0.203,-2.202,-2.566,0.461
H16,-2.899,0.657,0.714,-3.260,-1.218,0.911
H17,-1.242,0.284,-1.554,-1.672,-1.426,1.744
H18,-0.080,2.462,0.759,0.040,-2.252,-0.971
H19,-3.527,1.526,0.067,2.313,-1.076,-0.637
H20,0.939,0.116,0.365,0.657,1.550,-0.523
H21,1.399,4.223,0.969,2.776,2.460,-0.508
H22,-2.404,2.077,-1.445,2.542,0.368,1.749
H23,0.385,-0.642,1.243,-0.340,1.739,1.699
H24,-0.256,0.041,0.103,0.682,1.068,3.212

C=C[C@H](Cc1ccccc1)OC(=O)CCF

Energy above the relaxed shape: 2.826 eV

atom,Fx (eV/Å),Fy (eV/Å),Fz (eV/Å),x (Å),y (Å),z (Å)
C1,0.029,4.413,0.101,0.096,-1.933,-2.515
C2,0.159,2.223,-0.286,0.060,-1.682,-1.202
C3,0.301,-1.940,-0.630,0.096,-0.236,-0.602
C4,-0.220,-7.653,-5.361,-1.033,0.036,0.445
C5,-0.955,-1.577,3.904,-0.894,-0.848,1.548
C6,4.692,2.466,2.516,-1.768,-1.975,1.734
C7,-4.810,-2.384,-3.239,-1.538,-2.727,2.892
C8,3.309,-0.784,4.708,-0.719,-2.398,3.850
C9,-0.783,1.104,-1.217,0.129,-1.310,3.752
C10,0.100,-0.263,-2.067,-0.012,-0.497,2.640
O11,-0.667,-0.152,0.347,0.151,0.713,-1.682
C12,-3.232,-0.119,-7.527,0.727,1.883,-1.326
O13,3.063,1.486,6.644,1.184,2.126,-0.324
C14,-1.885,-6.777,-0.971,0.599,2.944,-2.516
C15,3.033,3.554,-2.433,1.767,3.700,-2.603
F16,-0.773,-0.575,0.560,2.943,3.019,-2.971
H17,0.002,-2.518,-1.158,0.013,-2.891,-2.840
H18,-0.176,-2.037,1.468,0.152,-1.037,-3.266
H19,-0.186,-0.432,0.336,0.071,-2.462,-0.473
H20,0.664,-0.179,0.550,1.026,-0.110,-0.092
H21,0.439,8.941,2.126,-0.966,0.948,0.562
H22,-0.420,0.054,0.086,-1.940,-0.175,-0.112
H23,-2.283,-0.857,-2.435,-2.404,-2.298,1.030
H24,1.022,0.801,0.218,-2.233,-3.609,2.980
H25,-0.421,0.860,-1.147,-0.580,-3.071,4.750
H26,0.620,-0.096,0.839,0.796,-0.991,4.504
H27,-0.454,-0.318,0.474,0.666,0.348,2.432
H28,-0.528,0.875,-0.019,-0.311,3.453,-2.312
H29,0.076,1.529,1.795,0.454,2.273,-3.482
H30,0.480,0.542,0.871,1.955,4.207,-1.692
H31,-0.197,-0.190,0.943,1.689,4.434,-3.445

COc1ccc(/C=C/C=C/CCO)cc1

Energy above the relaxed shape: 0.844 eV

atom,Fx (eV/Å),Fy (eV/Å),Fz (eV/Å),x (Å),y (Å),z (Å)
C1,1.009,0.863,0.949,-3.723,-3.342,-3.857
O2,-4.817,-8.254,-7.283,-2.314,-3.256,-3.365
C3,2.291,6.432,5.232,-1.942,-2.383,-2.637
C4,0.622,0.471,0.517,-0.598,-2.447,-2.252
C5,0.005,-0.096,-0.056,-0.068,-1.489,-1.413
C6,-0.006,0.119,0.080,-0.854,-0.433,-0.924
C7,-0.031,-0.057,-0.057,-0.341,0.602,-0.031
C8,0.018,0.052,0.038,0.910,0.707,0.452
C9,0.013,-0.039,-0.032,1.326,1.779,1.332
C10,-0.008,0.018,0.019,2.570,1.915,1.819
C11,0.007,-0.007,0.011,2.988,2.998,2.762
C12,0.010,0.014,-0.019,3.178,2.454,4.175
O13,0.002,0.023,0.043,1.973,1.943,4.712
C14,-0.060,-0.005,-0.012,-2.188,-0.388,-1.323
C15,0.103,0.619,0.454,-2.742,-1.347,-2.169
H16,0.663,-0.090,0.132,-3.869,-4.206,-4.496
H17,0.115,0.010,-0.072,-4.385,-3.413,-2.992
H18,0.079,-0.074,0.060,-3.952,-2.432,-4.415
H19,-0.034,0.007,-0.005,0.007,-3.260,-2.628
H20,0.004,0.011,0.007,0.974,-1.564,-1.132
H21,0.000,0.007,0.006,-1.061,1.359,0.263
H22,0.013,-0.013,-0.002,1.664,-0.025,0.186
H23,-0.011,0.010,0.003,0.575,2.518,1.595
H24,0.008,-0.009,-0.006,3.318,1.173,1.557
H25,-0.003,0.009,0.002,2.230,3.782,2.788
H26,0.002,0.005,0.002,3.928,3.446,2.433
H27,0.003,-0.009,-0.002,3.958,1.685,4.173
H28,0.003,0.002,0.011,3.494,3.251,4.844
H29,-0.015,-0.026,-0.036,1.595,1.352,4.055
H30,0.015,0.019,0.018,-2.818,0.415,-0.963
H31,0.001,-0.009,-0.004,-3.781,-1.271,-2.450